Distorted molecules: computed positions (Å) and forces (eV/Å, ±0.009); atoms in the order of the SMILES, hydrogens last

## C#C[C@@H]1N[C@@H]1N(C)C

Energy above the relaxed shape: 2.809 eV

C1: at (-3.036, 0.214, 0.465); force (-10.217, 1.277, -4.890)
C2: at (-1.979, 0.027, 0.857); force (6.947, -2.244, 3.959)
C3: at (-0.760, -0.252, 1.618); force (0.069, 4.515, -5.023)
N4: at (0.082, 0.988, 1.722); force (2.438, -3.188, 1.157)
C5: at (0.526, -0.157, 0.804); force (-3.508, 3.188, 1.511)
N6: at (0.365, 0.106, -0.587); force (3.278, 5.502, 2.767)
C7: at (1.707, 0.743, -1.141); force (-2.554, 0.716, 3.479)
C8: at (0.225, -1.032, -1.221); force (-7.341, -1.696, -5.191)
H9: at (-4.078, 0.282, -0.106); force (3.131, -0.032, 1.828)
H10: at (-0.761, -0.754, 2.487); force (-0.366, -1.843, 2.683)
H11: at (-0.073, 1.799, 1.192); force (-1.348, 0.682, -1.166)
H12: at (1.248, -0.722, 1.267); force (2.336, -1.257, 0.184)
H13: at (1.880, 1.562, -0.369); force (-0.236, -0.096, -1.917)
H14: at (2.512, 0.106, -0.912); force (1.048, -1.383, -0.195)
H15: at (1.583, 0.899, -2.200); force (0.060, 0.683, 0.012)
H16: at (-0.780, -1.546, -0.982); force (1.316, 0.681, -0.223)
H17: at (0.144, -0.752, -2.298); force (0.241, -0.966, 0.374)
H18: at (0.933, -1.651, -1.026); force (4.705, -4.539, 0.653)

## O=C1N[C@@H]([C@@H]2CO2)[C@H]1[N+](=O)[O-]

Energy above the relaxed shape: 0.215 eV

O1: at (1.584, 0.934, 2.408); force (-0.638, -0.727, -0.393)
C2: at (0.922, 0.254, 1.656); force (0.938, 1.846, 0.891)
N3: at (-0.393, -0.062, 1.563); force (-0.099, -0.122, 0.150)
C4: at (-0.256, -0.887, 0.365); force (-0.418, -0.833, 0.377)
C5: at (-1.065, -0.454, -0.801); force (-0.793, 0.734, -1.814)
C6: at (-1.501, 0.960, -0.986); force (0.337, -0.710, 0.122)
O7: at (-2.415, -0.035, -0.526); force (0.323, -0.310, 0.329)
C8: at (1.243, -0.515, 0.407); force (1.715, -2.561, -0.943)
N9: at (1.710, 0.214, -0.809); force (-0.721, 1.252, 1.457)
O10: at (2.137, -0.429, -1.727); force (0.433, -0.793, -0.876)
O11: at (1.561, 1.428, -0.779); force (0.096, 0.051, -0.213)
H12: at (-1.157, 0.129, 2.188); force (-0.156, -0.118, -0.034)
H13: at (-0.422, -1.967, 0.541); force (0.079, 0.505, 0.031)
H14: at (-0.977, -1.075, -1.726); force (0.004, 0.460, 0.946)
H15: at (-1.178, 1.669, -0.235); force (-0.127, 0.098, -0.095)
H16: at (-1.721, 1.334, -1.981); force (0.201, -0.041, 0.118)
H17: at (1.970, -1.394, 0.520); force (-1.173, 1.268, -0.053)